## Calculated electron affinities of radicals (gas phase, 298.15 K, ±0.02 eV)

| radical | anion | electron affinity (eV) |
| --- | --- | --- |
| [CH2]S(=O)(=O)C1=CC1 | [CH2-]S(=O)(=O)C1=CC1 | 2.555 |
| [CH2]S(=O)(=O)C1=CC1N | [CH2-]S(=O)(=O)C1=CC1N | 2.621 |
| [CH2]S(=O)(=O)C1C=C1 | [CH2-]S(=O)(=O)C1C=C1 | 2.122 |
| CS(=O)(=O)[C]1C=C1 | CS(=O)(=O)[C-]1C=C1 | 1.472 |
| [CH2]S(=O)C1=CC1 | [CH2-]S(=O)C1=CC1 | 2.018 |
| [CH2]S(=O)C1=CC1C(F)F | [CH2-]S(=O)C1=CC1C(F)F | 2.357 |
| CSC1C=C1[N]C(C)=O | CSC1C=C1[N-]C(C)=O | 2.857 |
| [CH2]C(=O)NC1=CC1SC | [CH2-]C(=O)NC1=CC1SC | 2.180 |